Computed conformers of CC[C@]1(Br)[C@@H](CN)CC[C@H](C(=O)O)[C@H]1C (gas phase, atoms numbered as in the SMILES, hydrogens last, ±0.4 kJ/mol)

{"conformer": "1", "shape": "C1-C2-C3-Br4 179°; C3-C5-C6-N7 -169°; C5-C6-N7-H24 -169°; C9-C10-C11-O12 -80°; C10-C11-O13-H31 -176°; C2 on C3 equatorial; Br4 on C3 axial; C6 on C5 equatorial; C11 on C10 equatorial; C15 on C14 equatorial", "relative_energy_kj_per_mol": 0.0}
{"conformer": "2", "shape": "C1-C2-C3-Br4 -174°; C3-C5-C6-N7 -88°; C5-C6-N7-H24 173°; C9-C10-C11-O12 -73°; C10-C11-O13-H31 -177°; C2 on C3 equatorial; Br4 on C3 axial; C6 on C5 equatorial; C11 on C10 equatorial; C15 on C14 equatorial", "relative_energy_kj_per_mol": 1.7}
{"conformer": "3", "shape": "C1-C2-C3-Br4 179°; C3-C5-C6-N7 -168°; C5-C6-N7-H24 -168°; C9-C10-C11-O12 108°; C10-C11-O13-H31 178°; C2 on C3 equatorial; Br4 on C3 axial; C6 on C5 equatorial; C11 on C10 equatorial; C15 on C14 equatorial", "relative_energy_kj_per_mol": 3.1}
{"conformer": "4", "shape": "C1-C2-C3-Br4 -178°; C3-C5-C6-N7 77°; C5-C6-N7-H24 60°; C9-C10-C11-O12 -80°; C10-C11-O13-H31 -176°; C2 on C3 equatorial; Br4 on C3 axial; C6 on C5 equatorial; C11 on C10 equatorial; C15 on C14 equatorial", "relative_energy_kj_per_mol": 5.1}
{"conformer": "5", "shape": "C1-C2-C3-Br4 -178°; C3-C5-C6-N7 82°; C5-C6-N7-H24 -69°; C9-C10-C11-O12 -83°; C10-C11-O13-H31 -176°; C2 on C3 equatorial; Br4 on C3 axial; C6 on C5 equatorial; C11 on C10 equatorial; C15 on C14 equatorial", "relative_energy_kj_per_mol": 5.6}